# Electron affinities of radicals, calculated (gas phase, 298.15 K, ±0.5 kcal/mol)

radical: anion; electron affinity (kcal/mol)
C#CC(=CC([CH2])=O)C1CC1: C#CC(=CC([CH2-])=O)C1CC1; 51.2
[C]#CC(=CCC)C1CC1: [C-]#CC(=CCC)C1CC1; 69.9
[C]#CC(=C)C1CC1: [C-]#CC(=C)C1CC1; 70.9
[C]#CC(=CC(C)=O)C1CC1: [C-]#CC(=CC(C)=O)C1CC1; 83.4